# Heats of reaction (computed, gas phase, 298.15 K, ±3 kJ/mol)

reaction	heat of reaction (kJ/mol)	Gibbs energy of reaction (kJ/mol)	log10 K
N#Cc1nc(C(=O)O)cs1 -> N#Cc1nccs1 + O=C=O	-28	-73	12.8
N#Cc1nc(C(=O)O)cs1 + O[N+](=O)[O-] -> N#Cc1nc(C(=O)O)c([N+](=O)[O-])s1 + O	-50	-46	8.0